**Conformers, calculated (isolated molecules, atoms numbered as in the SMILES, hydrogens last, from a machine-learned potential, ±0.1 kcal/mol)**

CC(=O)N[C@@H]1CCC=C1OC(F)(F)F:

| conformer | shape | ΔE (kcal/mol) |
| --- | --- | --- |
| 1 | C1-C2-N4-C5 -173°; C2-N4-C5-C6 -76°; C8-C9-O10-C11 -1°; C9-O10-C11-F12 -180° | 0.00 |
| 2 | C1-C2-N4-C5 173°; C2-N4-C5-C6 53°; C8-C9-O10-C11 -3°; C9-O10-C11-F12 62° | 0.31 |
| 3 | C1-C2-N4-C5 173°; C2-N4-C5-C6 53°; C8-C9-O10-C11 137°; C9-O10-C11-F12 73° | 0.65 |
| 4 | C1-C2-N4-C5 -177°; C2-N4-C5-C6 -90°; C8-C9-O10-C11 -68°; C9-O10-C11-F12 -175° | 0.67 |
| 5 | C1-C2-N4-C5 -179°; C2-N4-C5-C6 -83°; C8-C9-O10-C11 142°; C9-O10-C11-F12 -167° | 0.86 |

CSc1ccccc1O:

| conformer | shape | ΔE (kcal/mol) |
| --- | --- | --- |
| 1 | C1-S2-C3-C4 93°; C7-C8-O9-H17 174° | 0.00 |
| 2 | C1-S2-C3-C4 123°; C7-C8-O9-H17 3° | 4.34 |

CN(C)/C=C/[C@@H](O)CCO:

| conformer | shape | ΔE (kcal/mol) |
| --- | --- | --- |
| 1 | C1-N2-C4-C5 149°; C4-C5-C6-O7 118°; C5-C6-O7-H20 -47°; C5-C6-C8-C9 -178°; C6-C8-C9-O10 75°; hydrogen bond O10-H···O7 1.98 Å | 0.00 |
| 2 | C1-N2-C4-C5 -148°; C4-C5-C6-O7 109°; C5-C6-O7-H20 -47°; C5-C6-C8-C9 -178°; C6-C8-C9-O10 74°; hydrogen bond O10-H···O7 1.97 Å | 0.02 |
| 3 | C1-N2-C4-C5 -9°; C4-C5-C6-O7 110°; C5-C6-O7-H20 -43°; C5-C6-C8-C9 -166°; C6-C8-C9-O10 -48° | 1.30 |
| 4 | C1-N2-C4-C5 10°; C4-C5-C6-O7 119°; C5-C6-O7-H20 -45°; C5-C6-C8-C9 66°; C6-C8-C9-O10 -73° | 1.43 |
| 5 | C1-N2-C4-C5 10°; C4-C5-C6-O7 -13°; C5-C6-O7-H20 -61°; C5-C6-C8-C9 176°; C6-C8-C9-O10 73°; hydrogen bond O10-H···O7 1.99 Å | 1.62 |

CN(C)/C=C\[C@@H](O)CCO:

| conformer | shape | ΔE (kcal/mol) |
| --- | --- | --- |
| 1 | C1-N2-C4-C5 135°; C4-C5-C6-O7 -1°; C5-C6-O7-H20 -9°; C5-C6-C8-C9 -64°; C6-C8-C9-O10 -68°; hydrogen bond O10-H···O7 1.93 Å | 0.00 |
| 2 | C1-N2-C4-C5 -105°; C4-C5-C6-O7 -17°; C5-C6-O7-H20 18°; C5-C6-C8-C9 179°; C6-C8-C9-O10 70°; hydrogen bond O10-H···O7 1.93 Å | 0.11 |
| 3 | C1-N2-C4-C5 89°; C4-C5-C6-O7 29°; C5-C6-O7-H20 -30°; C5-C6-C8-C9 -64°; C6-C8-C9-O10 -72°; hydrogen bond O10-H···O7 1.95 Å | 0.88 |
| 4 | C1-N2-C4-C5 -7°; C4-C5-C6-O7 134°; C5-C6-O7-H20 -50°; C5-C6-C8-C9 -176°; C6-C8-C9-O10 75°; hydrogen bond O10-H···O7 1.98 Å | 2.45 |
| 5 | C1-N2-C4-C5 128°; C4-C5-C6-O7 -3°; C5-C6-O7-H20 -1°; C5-C6-C8-C9 -64°; C6-C8-C9-O10 76° | 2.51 |

C[C@@H](n1ccc2c1CCSCC2)[C@@]1(N(C)C)CCCCOC1:

| conformer | shape | ΔE (kcal/mol) |
| --- | --- | --- |
| 1 | C1-C2-N3-C4 46°; C1-C2-C13-N14 67°; C2-C13-N14-C15 74° | 0.00 |
| 2 | C1-C2-N3-C4 64°; C1-C2-C13-N14 -49°; C2-C13-N14-C15 87° | 3.28 |
| 3 | C1-C2-N3-C4 67°; C1-C2-C13-N14 -54°; C2-C13-N14-C15 -146° | 3.45 |
| 4 | C1-C2-N3-C4 45°; C1-C2-C13-N14 78°; C2-C13-N14-C15 -157° | 4.14 |

Nc1ccc(C(=O)Cc2ccccc2)cc1:

| conformer | shape | ΔE (kcal/mol) |
| --- | --- | --- |
| 1 | H17-N1-C2-C3 -25°; C4-C5-C6-O7 176°; C5-C6-C8-C9 75°; C6-C8-C9-C10 -133° | 0.00 |
| 2 | H17-N1-C2-C3 -24°; C4-C5-C6-O7 -176°; C5-C6-C8-C9 -77°; C6-C8-C9-C10 130° | 0.05 |
| 3 | H17-N1-C2-C3 -24°; C4-C5-C6-O7 -177°; C5-C6-C8-C9 -72°; C6-C8-C9-C10 -45° | 0.07 |
| 4 | H17-N1-C2-C3 -159°; C4-C5-C6-O7 -2°; C5-C6-C8-C9 80°; C6-C8-C9-C10 -127° | 0.10 |